Calculated reaction enthalpies from bond strengths (isolated molecules, 298.15 K, bond dissociation enthalpies in kJ/mol, ±2 kJ/mol)

O=Cc1cccc(Cl)n1 + C → Cc1ccc(Cl)nc1C=O + [H][H]: ΔH 44 kJ/mol
  broken: C-H in O=Cc1cccc(Cl)n1 486, C-H in C 438
  formed: C-C in Cc1ccc(Cl)nc1C=O 445, H-H in [H][H] 435